**Bonds broken and formed, calculated (gas phase, 298.15 K, bond dissociation enthalpies in kJ/mol, ±2 kJ/mol)**

FC(F)(F)CN=CCS + OO → ON=CCS + OCC(F)(F)F
Broken: N-C in FC(F)(F)CN=CCS 322.5, O-O in OO 209.5
Formed: N-O in ON=CCS 260.5, C-O in OCC(F)(F)F 397.9
ΔH = 532.0 - 658.4 = -126.4 kJ/mol